## Conformers (calculated, isolated molecules, atoms numbered as in the SMILES, hydrogens last, machine-learned potential, ±0.4 kJ/mol)

### CC[C@H]1C=CCC[C@H]1N

| conformer | shape | relative energy (kJ/mol) |
| --- | --- | --- |
| 1 | C1-C2-C3-C4 176°; C7-C8-N9-H23 -171° | 0.0 |
| 2 | C1-C2-C3-C4 70°; C7-C8-N9-H23 -53° | 3.6 |
| 3 | C1-C2-C3-C4 61°; C7-C8-N9-H23 -178° | 4.2 |
| 4 | C1-C2-C3-C4 -66°; C7-C8-N9-H23 -60° | 8.5 |
| 5 | C1-C2-C3-C4 147°; C7-C8-N9-H23 -175° | 8.6 |

### CC(C)CO/C=C\C=O

| conformer | shape | relative energy (kJ/mol) |
| --- | --- | --- |
| 1 | C1-C2-C4-O5 58°; C2-C4-O5-C6 77°; C4-O5-C6-C7 -166°; C6-C7-C8-O9 -180° | 0.0 |
| 2 | C1-C2-C4-O5 176°; C2-C4-O5-C6 -177°; C4-O5-C6-C7 -176°; C6-C7-C8-O9 -179° | 0.6 |
| 3 | C1-C2-C4-O5 -175°; C2-C4-O5-C6 -171°; C4-O5-C6-C7 -172°; C6-C7-C8-O9 -180° | 0.7 |
| 4 | C1-C2-C4-O5 63°; C2-C4-O5-C6 -177°; C4-O5-C6-C7 -175°; C6-C7-C8-O9 180° | 1.7 |

### C=C(/C=C/COC)P(C)C

| conformer | shape | relative energy (kJ/mol) |
| --- | --- | --- |
| 1 | C1-C2-C3-C4 -170°; C3-C4-C5-O6 122°; C4-C5-O6-C7 -69°; C1-C2-P8-C9 -9° | 0.0 |
| 2 | C1-C2-C3-C4 -170°; C3-C4-C5-O6 -123°; C4-C5-O6-C7 69°; C1-C2-P8-C9 -9° | 0.6 |
| 3 | C1-C2-C3-C4 -169°; C3-C4-C5-O6 2°; C4-C5-O6-C7 180°; C1-C2-P8-C9 -7° | 1.0 |
| 4 | C1-C2-C3-C4 -170°; C3-C4-C5-O6 -124°; C4-C5-O6-C7 -176°; C1-C2-P8-C9 -8° | 2.9 |
| 5 | C1-C2-C3-C4 -42°; C3-C4-C5-O6 1°; C4-C5-O6-C7 178°; C1-C2-P8-C9 -119° | 8.0 |

### CC(=O)[C@H]1CC[C@H](C(=O)O)C1=O

| conformer | shape | relative energy (kJ/mol) |
| --- | --- | --- |
| 1 | C1-C2-C4-C5 164°; C6-C7-C8-O9 -32°; C7-C8-O10-H22 176° | 0.0 |
| 2 | C1-C2-C4-C5 164°; C6-C7-C8-O9 22°; C7-C8-O10-H22 11°; hydrogen bond O10-H···O12 1.86 Å | 0.3 |
| 3 | C1-C2-C4-C5 166°; C6-C7-C8-O9 -80°; C7-C8-O10-H22 -178° | 1.1 |
| 4 | C1-C2-C4-C5 166°; C6-C7-C8-O9 114°; C7-C8-O10-H22 180° | 3.4 |
| 5 | C1-C2-C4-C5 -83°; C6-C7-C8-O9 21°; C7-C8-O10-H22 12°; hydrogen bond O10-H···O12 1.87 Å | 9.6 |

### CC(=O)[C@H]1CC[C@@H](C(=O)O)C1=O

| conformer | shape | relative energy (kJ/mol) |
| --- | --- | --- |
| 1 | C1-C2-C4-C5 170°; C6-C7-C8-O9 -25°; C7-C8-O10-H22 -10°; hydrogen bond O10-H···O12 1.84 Å | 0.0 |
| 2 | C1-C2-C4-C5 171°; C6-C7-C8-O9 -120°; C7-C8-O10-H22 179° | 1.3 |
| 3 | C1-C2-C4-C5 -167°; C6-C7-C8-O9 55°; C7-C8-O10-H22 -179° | 2.5 |
| 4 | C1-C2-C4-C5 -174°; C6-C7-C8-O9 96°; C7-C8-O10-H22 178° | 6.9 |

### O=C(c1cnc2ccccc2n1)N1CCC[C@H]1Nc1ccccc1

| conformer | shape | relative energy (kJ/mol) |
| --- | --- | --- |
| 1 | O1-C2-C3-C4 -40°; O1-C2-N13-C14 -5°; C16-C17-N18-C19 -177°; C17-N18-C19-C20 66° | 0.0 |
| 2 | O1-C2-C3-C4 -36°; O1-C2-N13-C14 2°; C16-C17-N18-C19 -80°; C17-N18-C19-C20 -46° | 7.3 |
| 3 | O1-C2-C3-C4 -37°; O1-C2-N13-C14 0°; C16-C17-N18-C19 -75°; C17-N18-C19-C20 161° | 8.0 |
| 4 | O1-C2-C3-C4 -34°; O1-C2-N13-C14 -2°; C16-C17-N18-C19 171°; C17-N18-C19-C20 -91° | 9.6 |